Calculated reaction energies (isolated molecules, 298.15 K, ±3 kJ/mol):

reaction: heat of reaction (kJ/mol), ΔG (kJ/mol)
CC + CC1CCCCC1N -> CCC1CCCCC1N + C: -5.8, -1.7
CCC1(Cl)CCCCC1N + Cl -> CCC1CCCCC1N + ClCl: 145.1, 141.0